Reaction enthalpies from bond strengths, calculated (gas phase, 298.15 K, bond dissociation enthalpies in kJ/mol, machine-learned potential, ±2 kJ/mol)

CCC(CC=O)Cc1ccc(Cl)cc1 + F -> CF + CC(CC=O)Cc1ccc(Cl)cc1: ΔH 56.4 kJ/mol
  broken: C-C in CCC(CC=O)Cc1ccc(Cl)cc1 375.3, F-H in F 570.3
  formed: C-F in CF 461.5, C-H in CC(CC=O)Cc1ccc(Cl)cc1 427.7

CCC([SiH3])CC=O + F -> CCC(F)[SiH3] + CC=O: ΔH 52.0 kJ/mol
  broken: C-C in CCC([SiH3])CC=O 325.5, F-H in F 570.3
  formed: C-F in CCC(F)[SiH3] 445.2, C-H in CC=O 398.6